## Geometry (computed, isolated molecules, Å, at the energy minimum)

### CC(=O)n1nc(N(C)[C@H](/C=C\CCO)P(C)C)cc1C=O, C14H22N3O3P

Rotational constants (GHz): 0.373, 0.168, 0.148

43
C14H22N3O3P
C -3.96 -0.80 -3.32
C 3.23 -1.34 -0.54
N -2.53 -1.46 -1.45
H -3.66 -3.52 0.11
H -1.34 1.80 2.73
C 1.28 0.62 -0.15
O 0.88 2.33 4.22
N 0.53 0.17 -1.33
C -0.60 -0.59 -1.10
H 4.27 -1.64 -0.69
H -0.64 0.42 1.90
H 0.01 0.52 4.29
C 3.78 0.84 1.12
C 0.52 1.13 3.55
N -1.64 -0.53 -1.92
H 1.43 1.55 -2.59
H 0.03 3.39 1.55
H 1.41 0.59 3.22
H -3.92 0.26 -3.07
H -0.30 1.88 -2.28
H 1.08 -0.09 0.65
H -0.15 -1.86 0.72
H 2.87 -1.77 0.40
C 0.20 2.33 1.36
C 0.45 1.10 -2.45
H 0.17 0.55 -3.35
C -0.81 -1.55 -0.07
C -2.04 -2.08 -0.32
H 1.29 2.81 -0.35
H 3.31 0.22 1.89
O -4.57 -2.42 -1.66
O -2.18 -3.56 1.48
H 2.64 -1.74 -1.36
H 4.85 0.65 1.12
H 3.63 1.89 1.37
C -3.76 -1.64 -2.10
H -3.17 -0.99 -4.05
C -2.71 -3.14 0.47
C -0.40 1.38 2.36
H -4.93 -1.05 -3.74
H 1.45 2.83 3.64
P 3.10 0.49 -0.55
C 0.92 2.01 0.28

### CCCOC(=O)CC(C)C, C8H16O2

Rotational constants (GHz): 2.983, 0.534, 0.508

26
C8H16O2
H 0.76 -0.21 -3.40
H 1.30 -1.86 -3.73
C 2.50 -0.81 -2.26
H 2.41 -1.32 -0.15
C -1.23 0.26 0.45
H -2.08 -0.20 -0.06
H -2.76 2.30 1.48
H -0.67 1.47 3.64
C -1.57 0.54 1.90
O 0.67 -0.40 -0.78
H 3.38 -1.44 -2.39
H 1.36 -2.30 -1.18
H -3.70 0.81 1.53
H -1.00 1.19 -0.09
H -0.26 2.24 2.12
O 0.16 -1.62 1.02
H -3.13 1.55 3.03
H 2.86 0.20 -2.07
H 0.49 0.70 2.56
H 2.20 -0.48 -4.38
C 1.64 -0.84 -3.51
C -0.43 1.28 2.60
C -2.87 1.34 1.99
H -1.72 -0.42 2.40
C 1.77 -1.30 -1.03
C -0.07 -0.69 0.29

### C[Si](C)(C)/C=C\C=C/CCO, C9H18OSi

Rotational constants (GHz): 1.908, 0.374, 0.360

29
C9H18OSi
C -2.07 3.68 0.50
C 0.20 -0.57 -1.34
H 3.17 -0.13 -0.02
C -1.76 1.31 1.21
H 2.10 -0.24 1.38
H -0.28 3.07 0.09
C -0.68 0.30 -0.79
H 0.24 -0.57 -2.42
H 2.97 -3.42 -1.35
C 2.59 -0.82 0.59
C 0.40 -2.97 0.60
H -2.76 4.38 0.03
H -1.78 1.34 2.30
H -2.85 1.97 -0.52
H -0.27 -0.14 1.29
H -0.16 -2.47 1.39
H 1.58 -3.25 -2.42
C -2.67 2.27 0.51
H 2.85 -2.03 -2.43
H 1.08 -3.68 1.07
H -1.90 4.01 1.53
O -0.87 3.74 -0.25
H -1.27 0.93 -1.45
H -0.31 -3.53 -0.01
Si 1.36 -1.76 -0.46
C -0.88 0.47 0.64
C 2.27 -2.70 -1.79
H -3.63 2.31 1.03
H 3.29 -1.51 1.07